Conformers, calculated (isolated molecules, atoms numbered as in the SMILES, hydrogens last, machine-learned potential, ±0.004 eV)

**C=C(C)/C=C\[C@H](C=O)CCO**

conformer	shape	relative energy (eV)
1	C1-C2-C4-C5 -179°; C4-C5-C6-C7 -113°; C5-C6-C7-O8 -116°; C5-C6-C9-C10 -65°; C6-C9-C10-O11 -60°	0.000
2	C1-C2-C4-C5 179°; C4-C5-C6-C7 -96°; C5-C6-C7-O8 -113°; C5-C6-C9-C10 -160°; C6-C9-C10-O11 -51°; hydrogen bond O11-H···O8 2.21 Å	0.020
3	C1-C2-C4-C5 -46°; C4-C5-C6-C7 -124°; C5-C6-C7-O8 -117°; C5-C6-C9-C10 -166°; C6-C9-C10-O11 64°	0.030
4	C1-C2-C4-C5 51°; C4-C5-C6-C7 -108°; C5-C6-C7-O8 -110°; C5-C6-C9-C10 -172°; C6-C9-C10-O11 60°	0.033
5	C1-C2-C4-C5 179°; C4-C5-C6-C7 -94°; C5-C6-C7-O8 108°; C5-C6-C9-C10 -180°; C6-C9-C10-O11 -69°	0.054

**C=C(C)/C=C/[C@H](C=O)c1ccc(C)cc1**

conformer	shape	relative energy (eV)
1	C1-C2-C4-C5 180°; C4-C5-C6-C7 -126°; C5-C6-C7-O8 -9°; C5-C6-C9-C10 -107°	0.000
2	C1-C2-C4-C5 179°; C4-C5-C6-C7 -126°; C5-C6-C7-O8 -11°; C5-C6-C9-C10 -106°	0.000
3	C1-C2-C4-C5 179°; C4-C5-C6-C7 -129°; C5-C6-C7-O8 -9°; C5-C6-C9-C10 -110°	0.000
4	C1-C2-C4-C5 -180°; C4-C5-C6-C7 -19°; C5-C6-C7-O8 118°; C5-C6-C9-C10 40°	0.007
5	C1-C2-C4-C5 179°; C4-C5-C6-C7 -116°; C5-C6-C7-O8 116°; C5-C6-C9-C10 -128°	0.031

**C=C(C)/C=C\[C@H](C=O)c1ccc(C)cc1**

conformer	shape	relative energy (eV)
1	C1-C2-C4-C5 -47°; C4-C5-C6-C7 -137°; C5-C6-C7-O8 -8°; C5-C6-C9-C10 51°	0.000
2	C1-C2-C4-C5 -46°; C4-C5-C6-C7 -138°; C5-C6-C7-O8 -8°; C5-C6-C9-C10 -131°	0.000
3	C1-C2-C4-C5 -177°; C4-C5-C6-C7 -159°; C5-C6-C7-O8 -5°; C5-C6-C9-C10 31°	0.019
4	C1-C2-C4-C5 50°; C4-C5-C6-C7 -104°; C5-C6-C7-O8 3°; C5-C6-C9-C10 -111°	0.020
5	C1-C2-C4-C5 45°; C4-C5-C6-C7 -104°; C5-C6-C7-O8 114°; C5-C6-C9-C10 -24°	0.020

**C=C(C)/C=C\[C@H](S)C=O**

conformer	shape	relative energy (eV)
1	C1-C2-C4-C5 -45°; C4-C5-C6-S7 -136°; C5-C6-S7-H18 -178°; C5-C6-C8-O9 -125°	0.000
2	C1-C2-C4-C5 -179°; C4-C5-C6-S7 -145°; C5-C6-S7-H18 -179°; C5-C6-C8-O9 -127°	0.021
3	C1-C2-C4-C5 -51°; C4-C5-C6-S7 -126°; C5-C6-S7-H18 -121°; C5-C6-C8-O9 122°	0.027
4	C1-C2-C4-C5 179°; C4-C5-C6-S7 -137°; C5-C6-S7-H18 -52°; C5-C6-C8-O9 -120°	0.055

19
C=C(C)/C=C\[C@H](S)C=O conformer 1, 0.000 eV
C -0.598 0.160 -1.738
C -1.348 0.040 -0.636
C -2.704 -0.606 -0.661
C -0.933 0.573 0.671
C 0.270 0.477 1.254
C 1.463 -0.213 0.672
S 2.240 -1.196 1.999
C 2.484 0.800 0.205
O 2.924 0.831 -0.918
H 0.356 0.667 -1.735
H -0.947 -0.235 -2.683
H -3.468 0.099 -0.326
H -2.961 -0.941 -1.663
H -2.740 -1.462 0.014
H -1.715 1.066 1.241
H 0.410 0.929 2.229
H 1.189 -0.852 -0.163
H 3.259 -1.651 1.260
H 2.817 1.514 0.978

19
C=C(C)/C=C\[C@H](S)C=O conformer 2, 0.021 eV
C 2.257 1.182 1.554
C 1.344 0.643 0.731
C 1.767 -0.324 -0.338
C -0.055 1.027 0.931
C -1.180 0.658 0.297
C -1.343 -0.306 -0.841
S -2.693 0.323 -1.896
C -1.766 -1.661 -0.322
O -1.184 -2.683 -0.589
H 3.305 0.931 1.471
H 1.971 1.882 2.327
H 1.232 -1.271 -0.265
H 1.585 0.085 -1.333
H 2.832 -0.526 -0.252
H -0.195 1.727 1.748
H -2.110 1.072 0.673
H -0.446 -0.423 -1.435
H -2.658 -0.680 -2.782
H -2.664 -1.654 0.320

19
C=C(C)/C=C\[C@H](S)C=O conformer 3, 0.027 eV
C -1.814 0.475 -0.460
C -0.678 1.105 -0.782
C -0.615 2.597 -0.939
C 0.581 0.391 -1.048
C 1.166 -0.542 -0.283
C 0.659 -1.052 1.034
S 1.929 -0.902 2.319
C 0.178 -2.481 0.860
O 0.588 -3.442 1.457
H -2.725 1.029 -0.276
H -1.869 -0.603 -0.410
H -0.290 2.859 -1.947
H 0.109 3.028 -0.247
H -1.586 3.053 -0.760
H 1.120 0.710 -1.934
H 2.117 -0.954 -0.596
H -0.220 -0.473 1.328
H 1.957 -2.215 2.593
H -0.608 -2.583 0.092

19
C=C(C)/C=C\[C@H](S)C=O conformer 4, 0.055 eV
C -2.254 1.740 -0.838
C -1.325 0.811 -0.562
C -1.188 -0.406 -1.432
C -0.455 1.050 0.592
C 0.536 0.318 1.128
C 1.071 -1.012 0.693
S 1.378 -2.123 2.105
C 2.374 -0.843 -0.058
O 2.538 -1.193 -1.199
H -2.920 1.634 -1.682
H -2.364 2.622 -0.222
H -0.169 -0.527 -1.799
H -1.458 -1.312 -0.888
H -1.853 -0.324 -2.289
H -0.650 1.995 1.088
H 1.050 0.749 1.980
H 0.388 -1.558 0.053
H 2.116 -1.255 2.809
H 3.186 -0.365 0.520

**C=C[C@H](Br)C=O**

conformer	shape	relative energy (eV)
1	C1-C2-C3-Br4 -120°; C2-C3-C5-O6 -123°	0.000
2	C1-C2-C3-Br4 -113°; C2-C3-C5-O6 0°	0.003
3	C1-C2-C3-Br4 130°; C2-C3-C5-O6 -116°	0.035
4	C1-C2-C3-Br4 -9°; C2-C3-C5-O6 -5°	0.062
5	C1-C2-C3-Br4 102°; C2-C3-C5-O6 -4°	0.113

11
C=C[C@H](Br)C=O conformer 1, 0.000 eV
C -0.437 1.358 1.233
C -0.633 0.526 0.212
C 0.486 -0.124 -0.518
Br 0.427 0.389 -2.413
C 0.372 -1.631 -0.526
O 1.233 -2.354 -0.097
H -1.270 1.797 1.762
H 0.560 1.618 1.562
H -1.635 0.276 -0.117
H 1.461 0.170 -0.145
H -0.565 -2.027 -0.953

11
C=C[C@H](Br)C=O conformer 2, 0.003 eV
C -0.442 -0.076 1.851
C 0.026 0.457 0.724
C 0.343 -0.363 -0.468
Br 2.282 -0.368 -0.815
C -0.254 0.149 -1.761
O -0.928 1.144 -1.826
H -0.680 0.541 2.704
H -0.598 -1.142 1.947
H 0.177 1.523 0.627
H 0.091 -1.412 -0.329
H -0.018 -0.454 -2.652

11
C=C[C@H](Br)C=O conformer 3, 0.035 eV
C -0.307 -1.205 -1.072
C -0.247 -0.971 0.238
C 0.256 0.302 0.833
Br -1.038 0.956 2.154
C 0.412 1.424 -0.165
O 1.477 1.916 -0.433
H -0.658 -2.155 -1.445
H -0.000 -0.472 -1.805
H -0.554 -1.730 0.946
H 1.183 0.169 1.383
H -0.525 1.765 -0.634

11
C=C[C@H](Br)C=O conformer 4, 0.062 eV
C -1.285 1.393 0.085
C -0.666 0.285 0.478
C 0.726 -0.131 0.136
Br 1.592 0.964 -1.220
C 0.821 -1.563 -0.362
O -0.115 -2.319 -0.382
H -2.296 1.593 0.409
H -0.810 2.114 -0.563
H -1.178 -0.426 1.114
H 1.385 -0.042 1.002
H 1.825 -1.869 -0.696

**C=C[C@H](C#CC)C=O**

conformer	shape	relative energy (eV)
1	C1-C2-C3-C4 6°; C2-C3-C7-O8 -100°	0.000
2	C1-C2-C3-C4 -118°; C2-C3-C7-O8 -4°	0.062
3	C1-C2-C3-C4 144°; C2-C3-C7-O8 -107°	0.069
4	C1-C2-C3-C4 106°; C2-C3-C7-O8 119°	0.136

16
C=C[C@H](C#CC)C=O conformer 1, 0.000 eV
C -1.931 -1.095 0.561
C -1.396 -1.231 -0.650
C -0.077 -0.635 -1.085
C 0.664 0.011 -0.007
C 1.263 0.598 0.860
C 2.005 1.288 1.911
C -0.391 0.395 -2.168
O -0.276 0.176 -3.345
H -1.416 -0.551 1.340
H -2.887 -1.539 0.795
H -1.919 -1.779 -1.424
H 0.527 -1.409 -1.559
H 2.195 2.322 1.629
H 2.962 0.801 2.087
H 1.444 1.287 2.843
H -0.766 1.361 -1.788

16
C=C[C@H](C#CC)C=O conformer 2, 0.062 eV
C -1.164 1.494 2.177
C -0.434 1.366 1.073
C -0.823 0.480 -0.074
C 0.149 -0.589 -0.321
C 0.971 -1.437 -0.568
C 1.962 -2.473 -0.839
C -0.989 1.263 -1.375
O -0.890 2.458 -1.459
H -2.092 0.953 2.304
H -0.852 2.143 2.981
H 0.491 1.916 0.955
H -1.798 0.023 0.133
H 2.332 -2.394 -1.860
H 1.530 -3.463 -0.707
H 2.809 -2.378 -0.163
H -1.202 0.636 -2.258

16
C=C[C@H](C#CC)C=O conformer 3, 0.069 eV
C 2.611 -0.379 1.125
C 1.461 0.271 0.958
C 0.772 0.461 -0.378
C -0.685 0.401 -0.238
C -1.883 0.306 -0.137
C -3.334 0.209 -0.017
C 1.215 -0.620 -1.349
O 1.951 -0.421 -2.281
H 3.055 -0.464 2.105
H 3.146 -0.827 0.299
H 0.956 0.714 1.807
H 1.063 1.423 -0.806
H -3.624 0.003 1.011
H -3.716 -0.592 -0.647
H -3.807 1.139 -0.326
H 0.818 -1.625 -1.127

16
C=C[C@H](C#CC)C=O conformer 4, 0.136 eV
C 1.842 -1.872 -0.348
C 1.301 -0.824 -0.965
C -0.172 -0.476 -0.933
C -0.438 0.673 -0.073
C -0.650 1.618 0.644
C -0.923 2.751 1.522
C -0.996 -1.700 -0.570
O -1.706 -1.802 0.395
H 1.251 -2.565 0.236
H 2.905 -2.054 -0.399
H 1.928 -0.138 -1.519
H -0.470 -0.226 -1.959
H -1.947 3.096 1.395
H -0.785 2.469 2.564
H -0.254 3.580 1.301
H -0.888 -2.530 -1.291